# Conformers, computed (gas phase, atoms numbered as in the SMILES, hydrogens last, ±0.1 kcal/mol)

## COCCOCC(=O)O

conformer: shape | energy above the lowest (kcal/mol)
1: C1-O2-C3-C4 -173°; O2-C3-C4-O5 65°; C3-C4-O5-C6 -149°; C4-O5-C6-C7 82°; O5-C6-C7-O8 -177°; hydrogen bond O9-H···O2 1.96 Å; hydrogen bond O9-H···O5 2.15 Å | 0.00
2: C1-O2-C3-C4 171°; O2-C3-C4-O5 -76°; C3-C4-O5-C6 68°; C4-O5-C6-C7 -91°; O5-C6-C7-O8 -9° | 0.78
3: C1-O2-C3-C4 -168°; O2-C3-C4-O5 68°; C3-C4-O5-C6 -75°; C4-O5-C6-C7 99°; O5-C6-C7-O8 -168°; hydrogen bond O9-H···O5 1.98 Å | 1.08
4: C1-O2-C3-C4 -179°; O2-C3-C4-O5 71°; C3-C4-O5-C6 -79°; C4-O5-C6-C7 -160°; O5-C6-C7-O8 -175°; hydrogen bond O9-H···O5 1.90 Å | 1.94
5: C1-O2-C3-C4 -172°; O2-C3-C4-O5 72°; C3-C4-O5-C6 -72°; C4-O5-C6-C7 92°; O5-C6-C7-O8 -168° | 1.95

## C=C/C=C(/C(N)=O)C(=O)COC

1: C1-C2-C3-C4 177°; C3-C4-C5-N6 165°; C4-C5-N6-H17 -15°; C3-C4-C8-O9 -139°; C4-C8-C10-O11 20°; hydrogen bond N6-H···O9 1.97 Å | 0.00
2: C1-C2-C3-C4 180°; C3-C4-C5-N6 -37°; C4-C5-N6-H17 -174°; C3-C4-C8-O9 -28°; C4-C8-C10-O11 -34° | 0.53
3: C1-C2-C3-C4 -179°; C3-C4-C5-N6 -166°; C4-C5-N6-H17 175°; C3-C4-C8-O9 139°; C4-C8-C10-O11 -23°; hydrogen bond N6-H···O9 1.98 Å | 0.88
4: C1-C2-C3-C4 179°; C3-C4-C5-N6 -162°; C4-C5-N6-H17 16°; C3-C4-C8-O9 123°; C4-C8-C10-O11 177°; hydrogen bond N6-H···O9 2.10 Å | 1.15
5: C1-C2-C3-C4 180°; C3-C4-C5-N6 34°; C4-C5-N6-H17 27°; C3-C4-C8-O9 34°; C4-C8-C10-O11 35° | 1.44